Electron affinities of radicals (computed, isolated molecules, 298.15 K, machine-learned potential, ±0.5 kcal/mol):

| radical | anion | electron affinity (kcal/mol) |
| --- | --- | --- |
| [NH]C(=O)Nc1cccs1 | [NH-]C(=O)Nc1cccs1 | 69.3 |
| NC(=O)[N]c1cccs1 | NC(=O)[N-]c1cccs1 | 53.4 |
| CC(C)n1cnnc1CC[C](C=O)c1cc(OCBr)nnn1 | CC(C)n1cnnc1CC[C-](C=O)c1cc(OCBr)nnn1 | 77.1 |
| [NH]CC1CCCOC1Br | [NH-]CC1CCCOC1Br | 24.8 |
| [O]CC=CC(=O)c1ccco1 | O=C(C=CC[O-])c1ccco1 | 55.6 |
| N#Cc1cnc([O])cn1 | N#Cc1cnc([O-])cn1 | 88.7 |
| C=C(C[O])c1cn[nH]c1 | C=C(C[O-])c1cn[nH]c1 | 51.9 |
| C=C(CO)C1=C[N]N=C1 | C=C(CO)c1cn[n-]c1 | 71.3 |
| COc1cc(Br)oc1[O] | COc1cc(Br)oc1[O-] | 41.6 |